# Conformers (calculated, isolated molecules, atoms numbered as in the SMILES, hydrogens last, ±0.1 kcal/mol)

## OC[C@H](CC(F)(F)F)c1ccc(Cl)cc1

conformer	shape	relative energy (kcal/mol)
1	H16-O1-C2-C3 -59°; O1-C2-C3-C4 -176°; C2-C3-C4-C5 170°; C3-C4-C5-F6 67°; C2-C3-C9-C10 64°	0.00
2	H16-O1-C2-C3 -177°; O1-C2-C3-C4 -59°; C2-C3-C4-C5 169°; C3-C4-C5-F6 -173°; C2-C3-C9-C10 -115°	0.15
3	H16-O1-C2-C3 -89°; O1-C2-C3-C4 49°; C2-C3-C4-C5 60°; C3-C4-C5-F6 171°; C2-C3-C9-C10 -129°	0.16
4	H16-O1-C2-C3 176°; O1-C2-C3-C4 55°; C2-C3-C4-C5 164°; C3-C4-C5-F6 -174°; C2-C3-C9-C10 -113°	0.63
5	H16-O1-C2-C3 -172°; O1-C2-C3-C4 -172°; C2-C3-C4-C5 168°; C3-C4-C5-F6 -54°; C2-C3-C9-C10 67°	1.73

## OC[C@H](CC1CC1)c1ccncc1

conformer	shape	relative energy (kcal/mol)
1	H14-O1-C2-C3 -61°; O1-C2-C3-C4 -176°; C2-C3-C4-C5 175°; C3-C4-C5-C6 -80°; C2-C3-C8-C9 64°	0.00
2	H14-O1-C2-C3 -61°; O1-C2-C3-C4 -176°; C2-C3-C4-C5 173°; C3-C4-C5-C6 160°; C2-C3-C8-C9 -118°	0.28
3	H14-O1-C2-C3 -60°; O1-C2-C3-C4 -177°; C2-C3-C4-C5 67°; C3-C4-C5-C6 150°; C2-C3-C8-C9 -111°	0.78
4	H14-O1-C2-C3 -71°; O1-C2-C3-C4 -60°; C2-C3-C4-C5 173°; C3-C4-C5-C6 -81°; C2-C3-C8-C9 -118°	0.85
5	H14-O1-C2-C3 72°; O1-C2-C3-C4 62°; C2-C3-C4-C5 171°; C3-C4-C5-C6 164°; C2-C3-C8-C9 -101°	1.07

## OC[C@H](CC1CCC1)c1cccs1

conformer	shape	relative energy (kcal/mol)
1	H14-O1-C2-C3 -58°; O1-C2-C3-C4 -176°; C2-C3-C4-C5 174°; C3-C4-C5-C6 -66°; C2-C3-C9-C10 66°	0.00
2	H14-O1-C2-C3 59°; O1-C2-C3-C4 60°; C2-C3-C4-C5 64°; C3-C4-C5-C6 165°; C2-C3-C9-C10 89°	0.59
3	H14-O1-C2-C3 180°; O1-C2-C3-C4 -62°; C2-C3-C4-C5 173°; C3-C4-C5-C6 -66°; C2-C3-C9-C10 -118°	0.69
4	H14-O1-C2-C3 65°; O1-C2-C3-C4 63°; C2-C3-C4-C5 168°; C3-C4-C5-C6 75°; C2-C3-C9-C10 77°	0.74
5	H14-O1-C2-C3 -178°; O1-C2-C3-C4 -62°; C2-C3-C4-C5 173°; C3-C4-C5-C6 -171°; C2-C3-C9-C10 69°	1.14